## Effects of one substituent, calculated (isolated molecules, 298.15 K, ±2 kJ/mol)

### Bond dissociation enthalpy

substituent	molecule	product	bond dissociation enthalpy (kJ/mol)
2-furyl	O=C(OCBr)OCc1ccco1	O=C(O[CH]c1ccco1)OCBr + [H]	363.8
cyano	N#CCOC(=O)OCBr	N#C[CH]OC(=O)OCBr + [H]	383.1
acetyl	CC(=O)COC(=O)OCBr	CC(=O)[CH]OC(=O)OCBr + [H]	386.8
methylthio	CSCOC(=O)OCBr	CS[CH]OC(=O)OCBr + [H]	397.7
phenoxy	O=C(OCBr)OCOc1ccccc1	O=C(O[CH]Oc1ccccc1)OCBr + [H]	419.1
H	COC(=O)OCBr	[CH2]OC(=O)OCBr + [H]	420.0
trifluoromethyl	O=C(OCBr)OCC(F)(F)F	O=C(O[CH]C(F)(F)F)OCBr + [H]	422.2

substituent	molecule	product	bond dissociation enthalpy (kJ/mol)
carboxymethyl	N#CC(N)CCC(=O)O	N#CC([NH])CCC(=O)O + [H]	428.1
aminomethyl	N#CC(N)CCN	N#CC([NH])CCN + [H]	428.5
cyclopropyl	N#CC(N)CC1CC1	N#CC([NH])CC1CC1 + [H]	429.6
methoxy	COCC(N)C#N	COCC([NH])C#N + [H]	430.9
hydroxy	N#CC(N)CO	N#CC([NH])CO + [H]	431.3
propynyl	CC#CCC(N)C#N	CC#CCC([NH])C#N + [H]	431.6
hydroxymethyl	N#CC(N)CCO	N#CC([NH])CCO + [H]	431.8
cyanomethyl	N#CCCC(N)C#N	N#CCCC([NH])C#N + [H]	432.0
ethynyl	C#CCC(N)C#N	C#CCC([NH])C#N + [H]	432.4
phenyl	N#CC(N)Cc1ccccc1	N#CC([NH])Cc1ccccc1 + [H]	433.3
4-(trifluoromethyl)phenyl	N#CC(N)Cc1ccc(C(F)(F)F)cc1	N#CC([NH])Cc1ccc(C(F)(F)F)cc1 + [H]	434.1
bromo	N#CC(N)CBr	N#CC([NH])CBr + [H]	434.4

### Deprotonation enthalpy

substituent	molecule	product	deprotonation enthalpy (kJ/mol)
4-cyanophenyl	N#Cc1ccc(CC(=O)NCB(O)O)cc1	N#Cc1ccc(CC(=O)[N-]CB(O)O)cc1	1420.3
4-fluorophenyl	O=C(Cc1ccc(F)cc1)NCB(O)O	O=C(Cc1ccc(F)cc1)[N-]CB(O)O	1438.4
acetoxy	CC(=O)OCC(=O)NCB(O)O	CC(=O)OCC(=O)[N-]CB(O)O	1440.2
oxiranyl	O=C(CC1CO1)NCB(O)O	O=C(CC1CO1)[N-]CB(O)O	1441.6
propargyl	C#CCCC(=O)NCB(O)O	C#CCCC(=O)[N-]CB(O)O	1446.9
methylthio	CSCC(=O)NCB(O)O	CSCC(=O)[N-]CB(O)O	1452.6
4-methoxyphenyl	COc1ccc(CC(=O)NCB(O)O)cc1	COc1ccc(CC(=O)[N-]CB(O)O)cc1	1465.4
H	CC(=O)NCB(O)O	CC(=O)[N-]CB(O)O	1467.0